Geometry, calculated (isolated molecules, Å, at the energy minimum)

**O=[N+]([O-])[C@H]1SC[C@H]1O, C3H5NO3S**

Rotational constants (GHz): 2.363, 1.792, 1.251

13
O=[N+]([O-])[C@H]1SC[C@H]1O
H 2.0141 -0.1982 -0.2172
O 1.8125 2.1428 -0.5995
H -1.3647 -1.5794 1.4594
O -0.8280 -0.6625 -1.4954
N 0.8126 1.4824 -0.3980
H -1.6827 0.1142 0.9635
C 1.0072 0.0728 0.0767
O -0.3400 1.8834 -0.5368
C -0.9443 -0.6802 1.0209
H 0.2486 -1.8708 -0.3230
S 0.5919 -0.0814 1.8313
H -1.1607 0.2422 -1.4894
C -0.1665 -0.8652 -0.2924

**O=[N+]([O-])[C@H]1SC[C@@H]1O, C3H5NO3S**

Rotational constants (GHz): 2.388, 1.708, 1.048

13
O=[N+]([O-])[C@H]1SC[C@@H]1O
N -1.3460 -1.0730 0.9225
H 0.0721 -0.7423 -1.2117
H -0.6793 0.8588 1.2562
C 0.1750 0.1972 -0.6651
O -0.3931 1.2706 -1.3540
C 1.6367 0.4218 -0.2833
H 2.3800 -0.0171 -0.9394
C -0.2886 -0.0349 0.7728
H 1.8448 1.4730 -0.1034
O -1.2934 -1.8214 1.8780
O -2.2183 -1.0599 0.0626
H -1.2738 1.0089 -1.6363
S 1.3840 -0.4817 1.3011

**O=[N+]([O-])[C@H]1SCC[C@H]2C[C@H](Cc3nnsn3)SC[C@@]21F, C10H13FN4O2S3**

Rotational constants (GHz): 0.521, 0.158, 0.136

33
O=[N+]([O-])[C@H]1SCC[C@H]2C[C@H](Cc3nnsn3)SC[C@@]21F
S 1.0581 1.3323 -3.1891
N -1.0095 -4.1733 0.8802
C 1.4998 -0.6768 -1.3601
N -0.4802 3.1933 -2.0389
H -0.4546 -0.5420 -0.5100
H -1.6208 1.6103 0.3547
H 0.0967 -0.8646 -3.0017
N -0.9779 -3.0623 3.0550
O -1.6446 3.4935 -1.8100
O 0.4080 3.9678 -2.3388
H 1.9622 0.0031 1.2635
S -0.1488 1.6952 2.2697
C 1.0018 -0.4767 1.0705
H 0.5027 -0.3644 3.1471
C -0.1332 1.7383 -1.9010
C -1.1798 -2.2821 2.0083
C 1.0780 -0.4318 -2.7976
H -1.8921 -0.5604 3.0133
H -1.8895 -0.4533 1.2547
C 0.5298 -0.0945 -0.3324
H 1.1725 -1.5563 1.0818
H -1.0730 1.2147 -2.0666
H 1.7885 -0.8711 -3.4957
C -0.6199 1.9936 0.5561
H 2.4940 -0.2579 -1.1962
N -1.1971 -2.8953 0.7801
H -0.6642 3.0777 0.4643
H 1.5587 -1.7539 -1.1872
C -1.3249 -0.8024 2.1176
C 0.0414 -0.1017 2.1934
F 1.5813 2.0366 -0.2874
S -0.8193 -4.5615 2.4745
C 0.3561 1.4259 -0.4720